Isomers of C11H10F7N3OS (calculated, isolated molecules, 298.15 K, from a machine-learned potential, ±0.3 kcal/mol):

isomer: relative enthalpy (kcal/mol)
Fc1cnnc(N[C@H]([C@@H]2CC[C@H](OC(F)(F)F)S2)C(F)(F)F)c1: 0.0
Fc1cnnc(N[C@H]([C@H]2CC[C@@H](OC(F)(F)F)S2)C(F)(F)F)c1: 1.7
Fc1cnnc(N[C@H]([C@@H]2CC[C@@H](OC(F)(F)F)S2)C(F)(F)F)c1: 2.6
Fc1cnnc(N[C@H]([C@H]2CC[C@H](OC(F)(F)F)S2)C(F)(F)F)c1: 2.9